Heats of reaction, calculated (gas phase, 298.15 K, machine-learned potential, ±0.02 eV):

{"reaction": "CC(C)(Cl)CO + C -> CC(C)Cl + CCO", "type": "exchange of groups with methane", "heat_of_reaction_ev": 0.317}
{"reaction": "CC(C)(Cl)CO -> CC(C)=CO + Cl", "type": "loss of hydrogen chloride", "heat_of_reaction_ev": 0.656}
{"reaction": "CC(C)(Cl)CO + ClCl -> CC(C)(Cl)C(O)Cl + Cl", "type": "chlorination of a saturated carbon", "heat_of_reaction_ev": -1.373}
{"reaction": "CC(C)(Cl)CO + O -> CC(C)(O)CO + Cl", "type": "exchange of chlorine for hydroxyl", "heat_of_reaction_ev": 0.202}
{"reaction": "CC(C)(Cl)CO -> CC(C)(Cl)C=O + [H][H]", "type": "loss of hydrogen from the alcohol", "heat_of_reaction_ev": 0.889}
{"reaction": "CC(C)(Cl)CO + ClCl -> CC(Cl)(CO)CCl + Cl", "type": "chlorination of a saturated carbon", "heat_of_reaction_ev": -1.158}
{"reaction": "CC(C)(Cl)CO -> C=C(C)CO + Cl", "type": "loss of hydrogen chloride", "heat_of_reaction_ev": 0.854}